Bond lengths and angles, computed (gas phase, atoms numbered as in the SMILES, hydrogens last):

N[C@H]1CSC[C@H]1/C=C/CCOc1cnc2[nH]cnc2c1F

bond: length (Å)
N1-C2: 1.455
C2-C3: 1.520
C3-S4: 1.825
S4-C5: 1.827
C5-C6: 1.528
C6-C7: 1.500
C7=C8: 1.334
C8-C9: 1.501
C9-C10: 1.521
C10-O11: 1.433
O11-C12: 1.362
C12:C13: 1.406
C13:N14: 1.332
N14:C15: 1.325
C15:N16: 1.376
N16:C17: 1.367
C17:N18: 1.310
N18:C19: 1.381
C19:C20: 1.389
C20-F21: 1.332
C6-C2: 1.541
C20:C12: 1.389
C19:C15: 1.402

angle: value (degrees)
N1-C2-C3: 109.1
N1-C2-C6: 115.2
C3-C2-C6: 104.4
C2-C3-S4: 105.4
C3-S4-C5: 93.9
S4-C5-C6: 106.5
C5-C6-C7: 114.9
C5-C6-C2: 106.3
C7-C6-C2: 113.3
C6-C7-C8: 126.0
C7-C8-C9: 124.4
C8-C9-C10: 115.3
C9-C10-O11: 114.3
C10-O11-C12: 117.9

N[C@H]1CSC[C@@H]1/C=C\CCOc1cnc2[nH]cnc2c1F

bond: length (Å)
N1-C2: 1.457
C2-C3: 1.520
C3-S4: 1.819
S4-C5: 1.827
C5-C6: 1.527
C6-C7: 1.495
C7=C8: 1.336
C8-C9: 1.502
C9-C10: 1.517
C10-O11: 1.433
O11-C12: 1.365
C12:C13: 1.403
C13:N14: 1.333
N14:C15: 1.325
C15:N16: 1.376
N16:C17: 1.367
C17:N18: 1.308
N18:C19: 1.381
C19:C20: 1.388
C20-F21: 1.327
C6-C2: 1.528
C20:C12: 1.390
C19:C15: 1.405

angle: value (degrees)
N1-C2-C3: 111.1
N1-C2-C6: 110.1
C3-C2-C6: 105.3
C2-C3-S4: 105.8
C3-S4-C5: 93.8
S4-C5-C6: 106.5
C5-C6-C7: 111.8
C5-C6-C2: 106.0
C7-C6-C2: 112.6
C6-C7-C8: 126.5
C7-C8-C9: 126.0
C8-C9-C10: 112.4
C9-C10-O11: 107.3
C10-O11-C12: 114.2

C=C[C@H](O/C=C\OC(C)=O)C(N)=O

bond: length (Å)
C1=C2: 1.330
C2-C3: 1.497
C3-O4: 1.420
O4-C5: 1.353
C5=C6: 1.329
C6-O7: 1.389
O7-C8: 1.354
C8-C9: 1.496
C8=O10: 1.202
C3-C11: 1.533
C11-N12: 1.343
C11=O13: 1.218

angle: value (degrees)
C1-C2-C3: 124.4
C2-C3-O4: 109.5
C2-C3-C11: 108.9
O4-C3-C11: 113.3
C3-O4-C5: 114.9
O4-C5-C6: 121.8
C5-C6-O7: 123.1
C6-O7-C8: 118.3
O7-C8-C9: 110.4
O7-C8-O10: 124.2
C9-C8-O10: 125.4
C3-C11-N12: 116.0
C3-C11-O13: 118.9
N12-C11-O13: 125.1

OB(O)[C@@H]1CC[C@@H](C2CCC2)CC1

bond: length (Å)
O1-B2: 1.363
B2-O3: 1.369
B2-C4: 1.578
C4-C5: 1.531
C5-C6: 1.526
C6-C7: 1.526
C7-C8: 1.513
C8-C9: 1.547
C9-C10: 1.544
C10-C11: 1.544
C7-C12: 1.526
C12-C13: 1.524
C13-C4: 1.536
C11-C8: 1.547

angle: value (degrees)
O1-B2-O3: 117.3
O1-B2-C4: 118.6
O3-B2-C4: 124.1
B2-C4-C5: 114.2
B2-C4-C13: 111.2
C5-C4-C13: 110.1
C4-C5-C6: 111.9
C5-C6-C7: 111.8
C6-C7-C8: 111.4
C6-C7-C12: 110.4
C8-C7-C12: 111.4
C7-C8-C9: 119.0
C7-C8-C11: 119.3
C9-C8-C11: 88.1

O[C@]12CCCC[C@@H]1OCS2

bond: length (Å)
O1-C2: 1.410
C2-C3: 1.515
C3-C4: 1.533
C4-C5: 1.530
C5-C6: 1.534
C6-C7: 1.507
C7-O8: 1.418
O8-C9: 1.407
C9-S10: 1.850
C7-C2: 1.530
S10-C2: 1.827

angle: value (degrees)
O1-C2-C3: 106.8
O1-C2-C7: 111.2
O1-C2-S10: 111.0
C3-C2-C7: 109.9
C3-C2-S10: 116.3
C7-C2-S10: 101.8
C2-C3-C4: 108.7
C3-C4-C5: 112.3
C4-C5-C6: 112.6
C5-C6-C7: 107.4
C6-C7-O8: 114.1
C6-C7-C2: 111.3
O8-C7-C2: 105.1
C7-O8-C9: 105.8

CC(C)C/N=C/CCl

bond: length (Å)
C1-C2: 1.522
C2-C3: 1.523
C2-C4: 1.526
C4-N5: 1.452
N5=C6: 1.266
C6-C7: 1.492
C7-Cl8: 1.790

angle: value (degrees)
C1-C2-C3: 111.0
C1-C2-C4: 111.1
C3-C2-C4: 109.6
C2-C4-N5: 110.9
C4-N5-C6: 117.4
N5-C6-C7: 120.3
C6-C7-Cl8: 109.4